Conformers of C#C[C@H](P(C)C)[C@](C)(CCl)[C@@H]1CO[C@@](CCO)([C@@H](C)P(C)C)C1 (calculated, gas phase, atoms numbered as in the SMILES, hydrogens last, ±0.004 eV)

conformer: shape | energy above the lowest (eV)
- 1: C2-C3-P4-C5 -37°; C2-C3-C7-C8 60°; C3-C7-C9-Cl10 163°; C3-C7-C11-C12 173°; O13-C14-C15-C16 -44° | 0.000
- 2: C2-C3-P4-C5 -33°; C2-C3-C7-C8 65°; C3-C7-C9-Cl10 -59°; C3-C7-C11-C12 162°; O13-C14-C15-C16 61° | 0.074
- 3: C2-C3-P4-C5 -35°; C2-C3-C7-C8 71°; C3-C7-C9-Cl10 -62°; C3-C7-C11-C12 -77°; O13-C14-C15-C16 56°; hydrogen bond O17-H···O13 1.95 Å | 0.100
- 4: C2-C3-P4-C5 -34°; C2-C3-C7-C8 -176°; C3-C7-C9-Cl10 81°; C3-C7-C11-C12 -162°; O13-C14-C15-C16 -45°; hydrogen bond O17-H···O13 1.96 Å | 0.107
- 5: C2-C3-P4-C5 64°; C2-C3-C7-C8 66°; C3-C7-C9-Cl10 -61°; C3-C7-C11-C12 29°; O13-C14-C15-C16 60° | 0.182